Calculated tautomers (gas phase, 298.15 K, ±0.02 eV)

tautomer A: tautomer B; ΔH (A to B) (eV); ΔG (A to B) (eV); B at equilibrium (%)
- C[Si](C)(C)CC(=O)Oc1ccccc1: C[Si](C)(C)C=C(O)Oc1ccccc1; 1.017; 1.022; <1
- Cc1ccc(CC(=O)Oc2ccccc2)cc1: Cc1ccc(C=C(O)Oc2ccccc2)cc1; 0.900; 0.903; <1
- N#CCCC(=O)Oc1ccccc1: N#CCC=C(O)Oc1ccccc1; 0.997; 1.000; <1
- NC(=O)CC(=O)Oc1ccccc1: N=C(O)CC(=O)Oc1ccccc1; 0.558; 0.561; <1
- NC(=O)CC(=O)Oc1ccccc1: NC(O)=CC(=O)Oc1ccccc1; 0.284; 0.324; <1
- NC(=O)CC(=O)Oc1ccccc1: N=C(O)C=C(O)Oc1ccccc1; 1.008; 1.058; <1
- NC(=O)CC(=O)Oc1ccccc1: NC(=O)C=C(O)Oc1ccccc1; 0.383; 0.403; <1